# Geometry (computed, gas phase, Å, at the energy minimum)

## C[C@H]1C[C@@](Br)(S(=O)(=O)CP(C)C)C[C@@H]1F, C9H17BrFO2PS

Rotational constants (GHz): 0.704, 0.236, 0.211

32
C[C@H]1C[C@@](Br)(S(=O)(=O)CP(C)C)C[C@@H]1F
H -1.76 -1.10 3.17
H 0.58 2.54 -0.13
H -2.54 -2.39 2.24
H 0.77 -0.98 3.77
H -0.21 -2.46 0.11
H 1.33 -1.97 0.85
C 0.28 0.78 -3.00
F 1.34 0.50 -3.85
P -0.18 -2.88 2.51
H 1.58 2.30 -2.35
C -1.80 -2.18 3.00
H -0.03 4.21 -2.39
C 0.24 -1.95 0.96
S -0.28 -0.26 0.85
H -1.31 3.12 -2.89
C -0.24 3.28 -2.92
Br 2.48 0.31 -0.33
H -0.88 -0.61 -1.82
C 0.56 0.40 -0.61
H 1.96 -2.26 3.47
O 0.17 0.48 1.99
C 0.16 -0.30 -1.91
H 0.06 3.42 -3.96
C 0.13 1.85 -0.84
O -1.68 -0.25 0.51
H -0.61 0.79 -3.63
H 0.73 -2.50 4.70
H 0.77 -1.17 -2.15
C 0.51 2.12 -2.30
C 0.92 -2.06 3.73
H -0.96 1.89 -0.72
H -2.10 -2.68 3.92

## C[C@H]1C[C@H](Br)c2ccccc21, C10H11Br

Rotational constants (GHz): 1.174, 0.627, 0.452

22
C[C@H]1C[C@H](Br)c2ccccc21
C 1.28 0.55 -2.17
H 2.38 -1.75 -0.48
H 1.66 1.44 -1.66
H 2.10 0.10 -2.73
C -2.29 1.36 0.42
H 0.32 -1.31 -1.68
H 0.52 0.86 -2.88
C -2.16 0.87 1.72
C 0.96 -1.26 1.13
H -1.01 -0.39 3.04
H -3.10 2.03 0.18
C -0.22 -0.36 1.04
C -1.12 0.00 2.04
C -1.40 0.98 -0.58
C 1.76 -0.92 -0.13
Br 0.37 -3.15 1.08
H -1.51 1.37 -1.59
C -0.36 0.12 -0.26
H 1.52 -1.20 2.06
H -2.86 1.17 2.48
C 0.73 -0.44 -1.15
H 2.42 -0.08 0.12

## C[C@H]1C[C@@H](Br)c2ccccc21, C10H11Br

Rotational constants (GHz): 1.225, 0.585, 0.413

22
C[C@H]1C[C@@H](Br)c2ccccc21
Br -3.50 -0.55 -0.10
H -1.19 -1.31 -1.62
C 1.38 -0.88 -1.99
C -1.07 0.46 2.00
C 1.53 0.17 0.97
C 0.03 0.42 2.85
H 2.53 0.05 0.58
C -0.85 0.34 0.64
C 0.44 0.20 0.12
H 1.26 -0.93 -3.08
C -1.84 0.39 -0.49
H -1.43 0.12 -2.63
H -2.16 1.41 -0.70
H -2.07 0.55 2.39
H 2.41 -0.60 -1.78
H 2.16 0.25 3.02
H -0.11 0.50 3.92
C 1.32 0.28 2.34
C 0.40 0.12 -1.39
H 0.62 1.11 -1.80
H 1.20 -1.87 -1.58
C -1.07 -0.23 -1.66

## C[C@H]1C[C@H](C#N)[C@@H](CC(=O)c2cc[nH]c2Nc2nccs2)N1, C15H17N5OS

Rotational constants (GHz): 0.493, 0.111, 0.096

39
C[C@H]1C[C@H](C#N)[C@@H](CC(=O)c2cc[nH]c2Nc2nccs2)N1
H 4.94 0.80 -0.18
C 1.74 -3.31 -2.64
H 4.47 -2.70 -1.15
C 2.33 -2.60 -1.51
C 0.31 -1.57 -0.33
H 4.06 -2.19 -2.79
C 3.78 -2.11 -1.74
C 3.77 -0.64 -1.27
H 5.89 -0.30 -1.17
H 0.59 -2.05 0.62
H 2.30 -3.26 -0.64
H -4.30 0.88 2.00
H 3.64 0.00 -2.15
H 2.27 0.37 -0.26
H 5.16 -0.87 0.34
H -4.19 6.28 1.55
H -1.33 2.10 0.27
N -3.60 0.23 1.67
S -2.52 4.66 0.73
C -3.56 -1.15 1.75
C 5.02 -0.23 -0.53
C -1.71 -0.43 0.68
H -4.36 -1.69 2.23
C -4.67 4.18 1.98
H -0.35 -2.26 -0.85
N -4.12 2.93 1.77
H -2.10 -2.61 1.07
C -2.99 3.04 1.12
C -0.45 -0.30 -0.01
N 2.58 -0.58 -0.42
C -3.96 5.23 1.50
N 1.26 -3.86 -3.53
C -2.49 0.67 1.03
H 1.27 -0.80 -2.08
H -5.60 4.26 2.51
O -0.01 0.80 -0.34
N -2.21 1.98 0.77
C -2.41 -1.59 1.16
C 1.56 -1.32 -1.15

## C[C@H]1C[C@@H](C#N)[C@H](CC(=O)c2cc[nH]c2Nc2nccs2)N1, C15H17N5OS

Rotational constants (GHz): 0.451, 0.142, 0.120

39
C[C@H]1C[C@@H](C#N)[C@H](CC(=O)c2cc[nH]c2Nc2nccs2)N1
C 0.70 1.24 -0.22
H 2.37 -2.58 -3.91
C -1.44 1.46 1.01
C -5.65 1.89 0.74
H 3.24 -3.01 -0.37
C -5.96 1.90 -0.57
N 3.06 -1.50 2.80
H 0.81 -2.28 -2.02
C 0.34 1.27 2.38
C -0.78 1.38 3.14
C 1.88 -2.20 -1.85
C 2.20 1.06 -0.15
H -6.93 1.99 -1.04
H 1.57 -3.54 -0.14
O 0.15 1.27 -1.33
H -2.85 1.60 2.51
N -1.87 1.50 2.28
H -6.37 1.96 1.55
H 0.91 -1.26 0.53
H 1.51 -0.19 -2.17
H 3.69 -2.88 -2.78
C 2.20 -2.70 -0.43
N 2.27 -0.77 -1.84
C -3.61 1.68 -0.05
S -4.53 1.76 -1.52
C 2.61 -2.97 -2.93
H 2.34 -4.03 -2.90
H 2.58 1.33 0.83
H 1.34 1.14 2.76
H -1.74 1.49 -0.96
N -4.31 1.76 1.05
N -2.26 1.55 -0.09
C 1.98 -1.46 0.42
H -0.92 1.38 4.20
C -0.05 1.32 1.00
H 3.70 -0.43 -0.33
C 2.61 -0.37 -0.47
H 2.65 1.72 -0.89
C 2.57 -1.50 1.75

## C[C@H]1C[C@H](/C(=N/O)C(N)=O)C[C@H]1C(=O)[C@H]1CCSC1, C13H20N2O3S

Rotational constants (GHz): 0.814, 0.147, 0.135

39
C[C@H]1C[C@H](/C(=N/O)C(N)=O)C[C@H]1C(=O)[C@H]1CCSC1
H -0.26 -0.68 -0.54
H -0.41 0.79 2.09
O 0.98 -2.62 0.53
C -1.91 1.03 -1.76
H 2.33 -0.73 -0.25
H -2.12 3.11 -2.38
C 1.07 1.00 -0.44
H 2.11 -4.64 1.35
H -4.21 -0.58 -3.65
C -0.22 0.26 0.01
H 0.90 2.58 1.04
H -3.64 -0.17 -1.34
H 2.86 -3.86 2.73
H -2.26 -1.13 -1.91
C -3.30 -0.02 -3.46
H -1.02 0.96 -2.40
C 1.54 -0.11 1.68
N 2.59 -1.28 3.42
H 1.20 0.93 -1.52
H 2.04 2.92 -0.26
S -3.64 1.76 -3.67
H 1.85 0.66 2.38
C -2.74 2.24 -2.16
H 3.09 0.74 0.37
H -3.43 2.49 -1.36
C 2.15 0.19 0.29
H 3.40 -2.16 4.83
C 1.07 2.47 -0.03
C 1.73 -2.67 1.50
O 3.02 -2.47 4.01
C 0.00 -0.03 1.49
C -1.47 1.04 -0.30
C 2.01 -1.41 2.28
H 0.30 3.03 -0.54
N 2.34 -3.81 1.87
H -2.54 -0.32 -4.19
C -2.80 -0.19 -2.04
H -0.50 -0.94 1.79
O -2.11 1.63 0.54